**Calculated reaction enthalpies from bond strengths (gas phase, 298.15 K, bond dissociation enthalpies in kJ/mol, machine-learned potential, ±2 kJ/mol)**

C=CC(C)(C)COC + ClCl -> Cl + C=CC(C)(CCl)COC
Broken: H-C in C=CC(C)(C)COC 428.5, Cl-Cl in ClCl 242.0
Formed: H-Cl in Cl 431.1, C-Cl in C=CC(C)(CCl)COC 360.9
ΔH = 670.5 - 792.0 = -121.5 kJ/mol

NCC1CCOC1=O + Cl -> NCl + CC1CCOC1=O
Broken: N-C in NCC1CCOC1=O 367.4, Cl-H in Cl 431.1
Formed: N-Cl in NCl 256.4, C-H in CC1CCOC1=O 428.1
ΔH = 798.5 - 684.5 = 114.0 kJ/mol

COc1cccnc1N + O -> COO + Nc1ccccn1
Broken: O-C in COc1cccnc1N 426.5, O-H in O 496.4
Formed: O-O in COO 184.3, C-H in Nc1ccccn1 472.2
ΔH = 922.9 - 656.5 = 266.4 kJ/mol

COc1cc(C)n[nH]1 + CCl -> C + COc1[nH]nc(C)c1Cl
Broken: H-C in COc1cc(C)n[nH]1 504.3, C-Cl in CCl 349.7
Formed: H-C in C 438.0, C-Cl in COc1[nH]nc(C)c1Cl 417.5
ΔH = 854.0 - 855.5 = -1.5 kJ/mol

CCc1nnon1 + ClCl -> CCCl + Clc1nnon1
Broken: C-C in CCc1nnon1 488.3, Cl-Cl in ClCl 242.0
Formed: C-Cl in CCCl 354.2, C-Cl in Clc1nnon1 421.8
ΔH = 730.3 - 776.0 = -45.7 kJ/mol

[C-]#[N+]CCC=C + OO -> [C-]#[N+]CCO + C=CO
Broken: C-C in [C-]#[N+]CCC=C 425.9, O-O in OO 209.5
Formed: C-O in [C-]#[N+]CCO 402.3, C-O in C=CO 458.8
ΔH = 635.4 - 861.1 = -225.7 kJ/mol

C#CCCC(C)F + [H][H] -> C#CCCCC + F
Broken: C-F in C#CCCC(C)F 483.8, H-H in [H][H] 435.4
Formed: C-H in C#CCCCC 413.5, F-H in F 570.3
ΔH = 919.2 - 983.8 = -64.6 kJ/mol